Reaction enthalpies from bond strengths, computed (isolated molecules, 298.15 K, bond dissociation enthalpies in kJ/mol, ±2 kJ/mol)

NCOc1cccc(CN)c1 + ClCl (chlorine) → NCOc1cccc(CN)c1Cl + Cl (hydrogen chloride)
Broken: C-H in NCOc1cccc(CN)c1 468.2, Cl-Cl in ClCl (chlorine) 242.0
Formed: C-Cl in NCOc1cccc(CN)c1Cl 394.4, H-Cl in Cl (hydrogen chloride) 431.1
ΔH = 710.2 - 825.5 = -115.3 kJ/mol